# Computed geometry and vibrations (gas phase, Å, at the energy minimum)

## NC[C@H](S)Cl, C2H6ClNS

11
C2H6ClNS
N -0.02 -1.08 0.82
C 0.56 0.20 0.46
C -0.05 0.74 -0.82
S -1.82 0.98 -0.71
Cl 0.42 -0.36 -2.18
H 0.30 -1.79 0.18
H 0.25 -1.35 1.75
H 1.65 0.17 0.32
H 0.34 0.92 1.25
H 0.38 1.70 -1.08
H -2.02 -0.14 0.00

Harmonic vibrations (cm^-1): 142, 220, 262, 284, 330, 369, 550, 654, 712, 859, 920, 947, 1036, 1123, 1174, 1256, 1276, 1351, 1422, 1501, 1655, 2676, 3012, 3094, 3130, 3517, 3609
Zero-point energy: 53.0 kcal/mol
Entropy at 298.15 K (vibrations below 60 cm^-1 counted as 60): 333.1 J/(mol K)
Rotational constants (GHz): 3.197, 2.781, 1.765

## NCC[C@H](Cl)CN, C4H11ClN2

18
C4H11ClN2
N -1.08 1.00 2.01
C -1.78 0.51 0.82
C -0.90 -0.48 0.08
C 0.39 0.11 -0.44
Cl 0.02 1.29 -1.76
C 1.34 -0.95 -0.99
N 2.62 -0.48 -1.48
H -1.55 1.80 2.40
H -1.07 0.29 2.73
H -1.97 1.37 0.17
H -2.74 0.05 1.05
H -0.64 -1.30 0.76
H -1.46 -0.92 -0.75
H 0.87 0.70 0.34
H 1.52 -1.66 -0.17
H 0.84 -1.50 -1.78
H 2.47 0.19 -2.22
H 3.12 0.00 -0.75

Harmonic vibrations (cm^-1): 59, 102, 162, 185, 226, 240, 289, 347, 400, 462, 525, 630, 811, 866, 881, 920, 939, 993, 1058, 1090, 1111, 1137, 1164, 1181, 1255, 1310, 1330, 1340, 1391, 1404, 1408, 1427, 1472, 1487, 1519, 1661, 1670, 3003, 3018, 3037, 3079, 3083, 3095, 3110, 3498, 3508, 3582, 3596
Zero-point energy: 100.2 kcal/mol
Entropy at 298.15 K (vibrations below 60 cm^-1 counted as 60): 386.2 J/(mol K)
Rotational constants (GHz): 3.074, 1.257, 1.042

## NCC[C@H](Cl)Oc1ccccc1, C9H12ClNO

24
C9H12ClNO
N -2.06 2.36 0.48
C -1.55 1.77 1.72
C -1.92 0.29 1.77
C -1.28 -0.47 0.64
Cl -1.90 -2.17 0.65
O 0.10 -0.45 0.83
C 0.92 -0.73 -0.23
C 0.48 -1.22 -1.46
C 1.42 -1.46 -2.46
C 2.77 -1.21 -2.25
C 3.19 -0.73 -1.02
C 2.27 -0.49 -0.01
H -3.06 2.48 0.53
H -1.67 3.28 0.34
H -0.47 1.87 1.72
H -1.93 2.26 2.62
H -1.59 -0.14 2.72
H -3.00 0.17 1.71
H -1.55 -0.06 -0.33
H -0.56 -1.45 -1.63
H 1.08 -1.85 -3.41
H 3.48 -1.40 -3.04
H 4.24 -0.54 -0.84
H 2.58 -0.11 0.96

Harmonic vibrations (cm^-1): 34, 58, 65, 124, 160, 180, 236, 247, 293, 343, 400, 420, 480, 496, 519, 614, 623, 702, 732, 765, 808, 831, 834, 904, 906, 925, 979, 998, 1011, 1017, 1043, 1058, 1103, 1106, 1147, 1171, 1187, 1197, 1247, 1268, 1311, 1327, 1334, 1360, 1379, 1420, 1426, 1477, 1493, 1519, 1533, 1641, 1652, 1662, 3006, 3060, 3096, 3112, 3127, 3186, 3193, 3205, 3213, 3224, 3509, 3597
Zero-point energy: 124.8 kcal/mol
Entropy at 298.15 K (vibrations below 60 cm^-1 counted as 60): 452.1 J/(mol K)
Rotational constants (GHz): 1.223, 0.495, 0.411

## NCC[C@H](Cl)c1ccco1, C7H10ClNO

20
C7H10ClNO
N -2.58 0.30 0.22
C -1.57 0.86 -0.68
C -0.51 1.61 0.12
C 0.22 0.69 1.08
Cl 1.34 1.68 2.09
C 0.98 -0.38 0.39
C 1.03 -1.73 0.58
C 1.93 -2.24 -0.41
C 2.35 -1.17 -1.12
O 1.78 -0.02 -0.65
H -3.20 -0.31 -0.29
H -3.15 1.05 0.59
H -1.98 1.53 -1.44
H -1.10 0.02 -1.21
H -0.98 2.41 0.69
H 0.21 2.07 -0.56
H -0.47 0.23 1.77
H 0.49 -2.28 1.34
H 2.22 -3.26 -0.57
H 3.02 -1.05 -1.95

Harmonic vibrations (cm^-1): 47, 53, 106, 128, 185, 206, 257, 297, 353, 447, 501, 609, 653, 702, 751, 776, 823, 834, 881, 899, 908, 916, 952, 1012, 1030, 1093, 1097, 1106, 1152, 1188, 1220, 1241, 1283, 1296, 1326, 1364, 1389, 1426, 1428, 1488, 1517, 1546, 1642, 1660, 3002, 3053, 3078, 3109, 3144, 3260, 3271, 3293, 3505, 3593
Zero-point energy: 103.1 kcal/mol
Entropy at 298.15 K (vibrations below 60 cm^-1 counted as 60): 419.0 J/(mol K)
Rotational constants (GHz): 1.302, 0.945, 0.663

## NCC[C@H](Cl)c1cccs1, C7H10ClNS

20
C7H10ClNS
N -0.15 2.50 0.58
C -0.30 1.79 -0.69
C 0.99 1.06 -1.04
C 1.35 0.02 0.01
Cl 2.97 -0.68 -0.40
C 0.34 -1.07 0.15
C -0.36 -1.39 1.27
C -1.30 -2.44 1.06
C -1.29 -2.89 -0.23
S -0.15 -2.04 -1.19
H -1.03 2.88 0.88
H 0.48 3.29 0.46
H -1.11 1.07 -0.58
H -0.56 2.45 -1.53
H 0.89 0.58 -2.01
H 1.81 1.77 -1.11
H 1.47 0.49 0.98
H -0.21 -0.89 2.22
H -1.94 -2.85 1.83
H -1.89 -3.67 -0.66

Harmonic vibrations (cm^-1): 27, 50, 109, 126, 175, 200, 253, 283, 334, 416, 488, 531, 587, 602, 655, 712, 760, 778, 822, 851, 871, 905, 915, 919, 1012, 1058, 1080, 1098, 1103, 1148, 1214, 1232, 1253, 1294, 1325, 1351, 1382, 1411, 1427, 1480, 1487, 1517, 1580, 1660, 3002, 3045, 3078, 3096, 3134, 3211, 3226, 3254, 3505, 3594
Zero-point energy: 101.0 kcal/mol
Entropy at 298.15 K (vibrations below 60 cm^-1 counted as 60): 427.5 J/(mol K)
Rotational constants (GHz): 1.183, 0.787, 0.591

## NCC[C@H](O)Cl, C3H8ClNO

14
C3H8ClNO
N 1.08 1.18 0.32
C 0.63 -0.09 0.91
C 0.00 -0.97 -0.16
C -1.22 -0.36 -0.82
O -0.98 0.82 -1.46
Cl -2.53 -0.16 0.46
H 1.93 1.04 -0.21
H 1.30 1.85 1.04
H 1.44 -0.64 1.40
H -0.11 0.14 1.66
H -0.28 -1.93 0.28
H 0.73 -1.17 -0.95
H -1.68 -1.05 -1.53
H -0.32 1.30 -0.92

Harmonic vibrations (cm^-1): 81, 215, 254, 275, 365, 375, 420, 570, 697, 805, 844, 863, 972, 980, 1023, 1102, 1122, 1199, 1272, 1294, 1334, 1369, 1395, 1433, 1474, 1518, 1538, 1657, 3023, 3035, 3105, 3113, 3130, 3494, 3508, 3593
Zero-point energy: 75.0 kcal/mol
Entropy at 298.15 K (vibrations below 60 cm^-1 counted as 60): 341.9 J/(mol K)
Rotational constants (GHz): 4.186, 1.927, 1.721